# Calculated electron affinities of radicals (gas phase, 298.15 K, ±2 kJ/mol)

radical,anion,electron affinity (kJ/mol)
C=CCOC(=O)[CH]COC,C=CCOC(=O)[CH-]COC,198
C[N]C(=O)c1cccc(C(=O)O)c1,C[N-]C(=O)c1cccc(C(=O)O)c1,297
CNC(=O)c1cccc(C([O])=O)c1,CNC(=O)c1cccc(C(=O)[O-])c1,374